Isomers of C10H21ClFNO2Si, calculated (gas phase, 298.15 K, from a machine-learned potential, ±1.1 kJ/mol)

isomer: ΔH relative to the lowest isomer listed (kJ/mol)
C[Si](C)(C)[C@@H]1OC[C@](N)(F)[C@@H](CCO)[C@@H]1Cl: 25
C[Si](C)(C)[C@@H]1OC[C@@](N)(F)[C@H](CCO)[C@H]1Cl: 0
C[Si](C)(C)[C@@H]1OC[C@@](N)(F)[C@@H](CCO)[C@H]1Cl: 26
C[Si](C)(C)[C@@H]1OC[C@@](N)(F)[C@H](CCO)[C@@H]1Cl: 11